**Geometry, computed (isolated molecules, Å, at the energy minimum)**

CNc1cc(NS(=O)(=O)c2nccnc2C)ccc1C(=O)OC, C14H16N4O4S

Rotational constants (GHz): 0.411, 0.149, 0.145

39
C14H16N4O4S
N -1.78 1.67 2.15
H 3.95 -4.21 -0.80
C -0.37 0.89 -1.33
O -3.46 2.98 -0.80
H -3.16 -0.54 -1.15
N -3.33 -0.62 1.85
H 4.95 -3.16 -1.82
H 0.43 1.95 0.33
H -4.35 0.75 -0.91
C 0.54 1.10 -0.32
C 1.78 -0.87 -1.04
N -1.48 1.74 -1.50
C -3.88 -0.12 -0.45
C 0.84 -1.04 -2.07
O 2.91 -2.76 -1.85
H 0.97 -1.86 -2.74
S -2.18 2.60 -0.29
H 3.87 -4.37 -2.58
C -2.71 -0.34 2.99
H -1.43 1.02 4.07
C -0.23 -0.19 -2.22
C 2.90 -1.80 -0.91
C 4.00 -3.68 -1.75
H 2.48 2.49 1.30
O 3.76 -1.75 -0.04
H -0.95 -0.34 -3.01
O -1.26 3.57 0.19
N 2.49 0.43 0.88
H -2.83 -1.05 3.80
C 2.38 1.53 1.80
C -2.41 1.39 1.02
H 3.26 -0.22 0.94
H -4.63 -0.88 -0.23
C 1.63 0.22 -0.14
H -2.16 1.45 -2.19
C -1.93 0.80 3.14
C -3.20 0.24 0.83
H 3.18 1.44 2.53
H 1.42 1.52 2.32

CNc1cc(O)[nH]c1Cl, C5H7ClN2O

Rotational constants (GHz): 1.549, 1.249, 0.701

16
C5H7ClN2O
C -0.19 0.68 -0.69
H -0.37 0.50 -1.74
C 0.06 -2.29 -0.96
N -0.04 1.73 1.27
H 0.47 -3.30 -1.01
H 0.18 -1.84 -1.95
N 0.83 -1.52 0.01
H -0.17 2.41 1.99
O -0.93 3.05 -0.40
C 0.42 0.43 1.46
H 0.96 -2.03 0.87
H -1.01 -2.35 -0.73
H -1.14 3.00 -1.34
Cl 0.99 -0.10 2.98
C -0.42 1.86 -0.02
C 0.36 -0.23 0.27

CNc1cc(O)c(/C(=C/n2cncn2)OCCO)cn1, C12H15N5O3

Rotational constants (GHz): 0.630, 0.177, 0.148

35
C12H15N5O3
O -4.00 0.08 -1.42
H -2.13 1.37 -0.26
N -4.34 -2.02 2.27
C -0.58 -0.50 0.63
H 6.26 1.95 -1.24
H -4.13 -2.74 4.28
N -2.39 -1.96 3.42
H -2.47 -0.29 -2.78
H 4.78 1.93 -2.21
H 5.52 0.41 -1.67
H -4.67 -0.13 -2.07
H 3.24 -0.03 -1.95
H -3.53 -1.13 0.49
N 4.57 1.49 -0.15
C 3.30 1.01 -0.04
H 4.80 2.18 0.54
H -0.01 -1.26 -1.54
C 1.44 -0.27 -0.83
C 2.72 0.22 -1.04
H -0.25 -1.04 2.63
H -2.96 1.41 -2.63
N 2.66 1.34 1.10
O -1.45 -0.57 -0.44
C -2.81 0.48 -2.08
C 1.43 0.86 1.26
C -3.67 -2.29 3.42
C 0.76 0.04 0.36
C -0.96 -0.97 1.82
O 0.90 -1.05 -1.80
C -3.41 -1.49 1.50
H 0.92 1.16 2.17
C -1.76 0.70 -1.03
N -2.23 -1.44 2.17
H -0.86 1.14 -1.48
C 5.31 1.44 -1.38

CNc1cc(O)cnc1C=O, C7H8N2O2

Rotational constants (GHz): 1.683, 0.937, 0.604

19
C7H8N2O2
H -3.11 -0.62 -1.75
C -0.57 2.45 0.83
H -2.06 1.03 -0.52
O 2.53 -2.08 0.26
N 1.39 1.21 1.22
C 2.16 0.15 1.10
H 3.36 -1.93 0.72
C 0.50 -1.01 -0.22
C -2.12 -0.91 -1.42
C -0.33 0.12 -0.10
H 3.13 0.17 1.57
N -1.55 0.17 -0.66
O -1.69 2.67 0.39
H -2.21 -1.82 -0.81
H -1.51 -1.15 -2.29
H -0.04 3.21 1.43
C 1.74 -0.99 0.38
H 0.19 -1.89 -0.76
C 0.18 1.22 0.64